**Conformers of NCCNCF (calculated, gas phase, atoms numbered as in the SMILES, hydrogens last, ±0.4 kJ/mol)**

conformer,shape,relative energy (kJ/mol)
1,H7-N1-C2-C3 72°; N1-C2-C3-N4 61°; C2-C3-N4-C5 -177°; C3-N4-C5-F6 62°,0.00
2,H7-N1-C2-C3 83°; N1-C2-C3-N4 -51°; C2-C3-N4-C5 -65°; C3-N4-C5-F6 68°,1.89
3,H7-N1-C2-C3 69°; N1-C2-C3-N4 61°; C2-C3-N4-C5 -168°; C3-N4-C5-F6 -61°,4.01
4,H7-N1-C2-C3 174°; N1-C2-C3-N4 -63°; C2-C3-N4-C5 -83°; C3-N4-C5-F6 -63°,5.41